# Electron affinities of radicals, computed (isolated molecules, 298.15 K, ±0.02 eV)

radical	anion	electron affinity (eV)
NNC1(Nc2cc(O)n[nH]2)C[N]CC2CCOC21	NNC1(Nc2cc(O)n[nH]2)C[N-]CC2CCOC21	1.617
NNC1(Nc2cc([O])n[nH]2)CNCC2CCOC21	NNC1(Nc2cc([O-])n[nH]2)CNCC2CCOC21	1.821
CCc1ccc2c(c1)[N]C=C2N(C)C	CCc1ccc2c(N(C)C)c[n-]c2c1	1.891
CN=C[NH]	CN=C[NH-]	1.927
[CH2]C(=O)N1CCOC(OC(C)=O)C1	[CH2-]C(=O)N1CCOC(OC(C)=O)C1	1.951
[NH]c1ccc(-c2cnco2)cc1	[NH-]c1ccc(-c2cnco2)cc1	2.049
[CH2]C(=O)OCNCS	[CH2-]C(=O)OCNCS	2.090
NNC1([N]c2cc(O)n[nH]2)CNCC2CCOC21	NNC1([N-]c2cc(O)n[nH]2)CNCC2CCOC21	2.130
CC(=O)OCNC[S]	CC(=O)OCNC[S-]	2.216
[CH2]C(=O)OC1CN(C(C)=O)CCO1	[CH2-]C(=O)OC1CN(C(C)=O)CCO1	2.294
NNC1(NC2=CC(O)=N[N]2)CNCC2CCOC21	NNC1(Nc2cc(O)n[n-]2)CNCC2CCOC21	2.404